Computed interaction energies (isolated molecules, molecules kept rigid in the shapes that they have in contact, zero with the same shapes far apart, ±0.1 kcal/mol):

C#C[C@@H](Cl)CBr and Br, Br···Br:

distance (Å): interaction energy (kcal/mol)
3.70: -2.2
3.90: -3.2
4.10: -3.4
4.30: -3.3
4.50: -3.0
4.80: -2.4
5.10: -1.9
5.60: -1.2
6.10: -0.7
7.10: -0.2
8.10: 0.0
10.10: 0.0

CS/C=C/CN and O, S···H:

2.02: -2.2
2.22: -4.5
2.42: -5.0
2.62: -4.7
2.82: -4.2
3.12: -3.2
3.42: -2.4
3.92: -1.5
4.42: -0.9
5.42: -0.4
6.42: -0.1
8.42: 0.0

C/N=C/CF and O=c1cccc[nH]1, N···H:

1.55: -3.4
1.75: -8.2
1.95: -9.3
2.15: -8.7
2.35: -7.5
2.65: -5.6
2.95: -4.1
3.45: -2.3
3.95: -1.4
4.95: -0.5
5.95: -0.2
7.95: -0.1

C[S@@](=O)CC[SiH3] and CC(=O)O, O···H:

1.28: -4.7
1.48: -13.2
1.68: -15.0
1.88: -14.0
2.08: -12.1
2.38: -9.1
2.68: -6.7
3.18: -4.0
3.68: -2.4
4.68: -1.0
5.68: -0.5
7.68: -0.2